## Calculated reaction thermochemistry (gas phase, 298.15 K, from a machine-learned potential, ±3 kJ/mol)

{"reaction": "COc1nnco1 + O[N+](=O)[O-] (nitric acid) → COc1nnc([N+](=O)[O-])o1 + O (water)", "reaction_enthalpy_kj_per_mol": -69.0, "gibbs_energy_of_reaction_kj_per_mol": -64.7, "log10_k": 11.3}
{"reaction": "COc1nnn(CO)n1 → COc1nnn(C=O)n1 + [H][H] (hydrogen)", "reaction_enthalpy_kj_per_mol": 70.9, "gibbs_energy_of_reaction_kj_per_mol": 36.5, "log10_k": -6.4}
{"reaction": "COc1nnn(P(C)C)n1 + ClCl (chlorine) → COc1nnn(P(C)CCl)n1 + Cl (hydrogen chloride)", "reaction_enthalpy_kj_per_mol": -102.6, "gibbs_energy_of_reaction_kj_per_mol": -100.5, "log10_k": 17.6}
{"reaction": "COc1nnns1 + ClCl (chlorine) → ClCOc1nnns1 + Cl (hydrogen chloride)", "reaction_enthalpy_kj_per_mol": -112.2, "gibbs_energy_of_reaction_kj_per_mol": -110.1, "log10_k": 19.3}
{"reaction": "COc1nnoc1C(C)(F)CC=O + [H][H] (hydrogen) → COc1nnoc1C(C)(F)CCO", "reaction_enthalpy_kj_per_mol": -71.7, "gibbs_energy_of_reaction_kj_per_mol": -35.5, "log10_k": 6.2}
{"reaction": "COc1nnsn1 + ClCl (chlorine) → ClCOc1nnsn1 + Cl (hydrogen chloride)", "reaction_enthalpy_kj_per_mol": -115.6, "gibbs_energy_of_reaction_kj_per_mol": -113.5, "log10_k": 19.9}
{"reaction": "COc1noc(Br)n1 + ClCl (chlorine) → ClCOc1noc(Br)n1 + Cl (hydrogen chloride)", "reaction_enthalpy_kj_per_mol": -113.4, "gibbs_energy_of_reaction_kj_per_mol": -110.6, "log10_k": 19.4}
{"reaction": "COc1noc(C)n1 + ClCl (chlorine) → Cc1nc(OCCl)no1 + Cl (hydrogen chloride)", "reaction_enthalpy_kj_per_mol": -115.7, "gibbs_energy_of_reaction_kj_per_mol": -113.5, "log10_k": 19.9}